Enthalpies of homolysis (computed, gas phase, 298.15 K, some bonds left out, ±0.7 kcal/mol)

CC(C)(S)C12NCNC13CCNC3CN2

{"bond": "C-H", "radicals_formed": "[CH2]C(C)(S)C12NCNC13CCNC3CN2 + hydrogen atom, [H]", "enthalpy_of_homolysis_kcal_per_mol": 98.8}
{"bond": "C-H", "radicals_formed": "CC(C)(S)C12NCNC13[CH]CNC3CN2 + hydrogen atom, [H]", "enthalpy_of_homolysis_kcal_per_mol": 97.0}
{"bond": "N-H", "radicals_formed": "CC(C)(S)C12[N]CC3NCCC31NCN2 + hydrogen atom, [H]", "enthalpy_of_homolysis_kcal_per_mol": 94.2}
{"bond": "C-H", "radicals_formed": "CC(C)(S)C12NCNC13C[CH]NC3CN2 + hydrogen atom, [H]", "enthalpy_of_homolysis_kcal_per_mol": 92.8}
{"bond": "N-H", "radicals_formed": "CC(C)(S)C12[N]CNC13CCNC3CN2 + hydrogen atom, [H]", "enthalpy_of_homolysis_kcal_per_mol": 92.3}
{"bond": "N-H", "radicals_formed": "CC(C)(S)C12NC[N]C13CCNC3CN2 + hydrogen atom, [H]", "enthalpy_of_homolysis_kcal_per_mol": 92.0}
{"bond": "N-H", "radicals_formed": "CC(C)(S)C12NCNC13CC[N]C3CN2 + hydrogen atom, [H]", "enthalpy_of_homolysis_kcal_per_mol": 91.9}
{"bond": "C-H", "radicals_formed": "CC(C)(S)C12NCNC13CCN[C]3CN2 + hydrogen atom, [H]", "enthalpy_of_homolysis_kcal_per_mol": 90.8}
{"bond": "C-H", "radicals_formed": "CC(C)(S)C12N[CH]NC13CCNC3CN2 + hydrogen atom, [H]", "enthalpy_of_homolysis_kcal_per_mol": 90.6}
{"bond": "C-H", "radicals_formed": "CC(C)(S)C12N[CH]C3NCCC31NCN2 + hydrogen atom, [H]", "enthalpy_of_homolysis_kcal_per_mol": 89.5}
{"bond": "S-H", "radicals_formed": "CC(C)([S])C12NCNC13CCNC3CN2 + hydrogen atom, [H]", "enthalpy_of_homolysis_kcal_per_mol": 86.7}
{"bond": "C-C", "radicals_formed": "methyl radical, [CH3] + C[C](S)C12NCNC13CCNC3CN2", "enthalpy_of_homolysis_kcal_per_mol": 78.5}
{"bond": "C-C", "radicals_formed": "C[C](C)S + C1CC23NCN[C]2NCC3N1", "enthalpy_of_homolysis_kcal_per_mol": 74.6}
{"bond": "C-S", "radicals_formed": "C[C](C)C12NCNC13CCNC3CN2 + sulfanyl radical, [SH]", "enthalpy_of_homolysis_kcal_per_mol": 69.8}

CC(C)(SC1CCc2cnccc2C1C(F)F)c1nncs1

{"bond": "C-F", "radicals_formed": "CC(C)(SC1CCc2cnccc2C1[CH]F)c1nncs1 + fluorine atom, [F]", "enthalpy_of_homolysis_kcal_per_mol": 119.9}
{"bond": "C-H", "radicals_formed": "CC(C)(SC1CCc2cnccc2C1C(F)F)c1nn[c]s1 + hydrogen atom, [H]", "enthalpy_of_homolysis_kcal_per_mol": 113.9}
{"bond": "C-H", "radicals_formed": "CC(C)(SC1CCc2cnc[c]c2C1C(F)F)c1nncs1 + hydrogen atom, [H]", "enthalpy_of_homolysis_kcal_per_mol": 113.1}
{"bond": "C-H", "radicals_formed": "CC(C)(SC1CCc2cn[c]cc2C1C(F)F)c1nncs1 + hydrogen atom, [H]", "enthalpy_of_homolysis_kcal_per_mol": 107.8}
{"bond": "C-H", "radicals_formed": "CC(C)(SC1CCc2[c]nccc2C1C(F)F)c1nncs1 + hydrogen atom, [H]", "enthalpy_of_homolysis_kcal_per_mol": 106.7}
{"bond": "C-H", "radicals_formed": "CC(C)(SC1CCc2cnccc2C1[C](F)F)c1nncs1 + hydrogen atom, [H]", "enthalpy_of_homolysis_kcal_per_mol": 101.7}
{"bond": "C-H", "radicals_formed": "[CH2]C(C)(SC1CCc2cnccc2C1C(F)F)c1nncs1 + hydrogen atom, [H]", "enthalpy_of_homolysis_kcal_per_mol": 100.9}
{"bond": "C-C", "radicals_formed": "C[C](C)SC1CCc2cnccc2C1C(F)F + [c]1nncs1", "enthalpy_of_homolysis_kcal_per_mol": 100.6}
{"bond": "C-H", "radicals_formed": "CC(C)(SC1[CH]Cc2cnccc2C1C(F)F)c1nncs1 + hydrogen atom, [H]", "enthalpy_of_homolysis_kcal_per_mol": 97.0}
{"bond": "C-H", "radicals_formed": "CC(C)(S[C]1CCc2cnccc2C1C(F)F)c1nncs1 + hydrogen atom, [H]", "enthalpy_of_homolysis_kcal_per_mol": 93.3}
{"bond": "C-H", "radicals_formed": "CC(C)(SC1CCc2cnccc2[C]1C(F)F)c1nncs1 + hydrogen atom, [H]", "enthalpy_of_homolysis_kcal_per_mol": 88.0}
{"bond": "C-H", "radicals_formed": "CC(C)(SC1C[CH]c2cnccc2C1C(F)F)c1nncs1 + hydrogen atom, [H]", "enthalpy_of_homolysis_kcal_per_mol": 86.0}
{"bond": "C-C", "radicals_formed": "CC(C)(SC1[CH]c2ccncc2CC1)c1nncs1 + F[CH]F", "enthalpy_of_homolysis_kcal_per_mol": 78.9}
{"bond": "C-S", "radicals_formed": "CC(C)([S])c1nncs1 + FC(F)C1[CH]CCc2cnccc21", "enthalpy_of_homolysis_kcal_per_mol": 75.8}
{"bond": "C-C", "radicals_formed": "methyl radical, [CH3] + C[C](SC1CCc2cnccc2C1C(F)F)c1nncs1", "enthalpy_of_homolysis_kcal_per_mol": 72.9}
{"bond": "C-S", "radicals_formed": "C[C](C)c1nncs1 + FC(F)C1c2ccncc2CCC1[S]", "enthalpy_of_homolysis_kcal_per_mol": 61.6}

CC(C)(c1ccc(CC(F)(F)F)[nH]1)c1nnnn1C#C[Si](C)(C)C

{"bond": "C-Si", "radicals_formed": "[C]#Cn1nnnc1C(C)(C)c1ccc(CC(F)(F)F)[nH]1 + C[Si](C)C", "enthalpy_of_homolysis_kcal_per_mol": 134.1}
{"bond": "C-F", "radicals_formed": "CC(C)(c1ccc(C[C](F)F)[nH]1)c1nnnn1C#C[Si](C)(C)C + fluorine atom, [F]", "enthalpy_of_homolysis_kcal_per_mol": 127.6}
{"bond": "C-N", "radicals_formed": "CC(C)(C1=NN=N[N]1)c1ccc(CC(F)(F)F)[nH]1 + [C]#C[Si](C)(C)C", "enthalpy_of_homolysis_kcal_per_mol": 119.5}
{"bond": "C-H", "radicals_formed": "CC(C)(c1c[c]c(CC(F)(F)F)[nH]1)c1nnnn1C#C[Si](C)(C)C + hydrogen atom, [H]", "enthalpy_of_homolysis_kcal_per_mol": 119.5}
{"bond": "C-H", "radicals_formed": "CC(C)(c1[c]cc(CC(F)(F)F)[nH]1)c1nnnn1C#C[Si](C)(C)C + hydrogen atom, [H]", "enthalpy_of_homolysis_kcal_per_mol": 119.4}
{"bond": "C-C", "radicals_formed": "CC(C)(c1cc[c][nH]1)c1nnnn1C#C[Si](C)(C)C + [CH2]C(F)(F)F", "enthalpy_of_homolysis_kcal_per_mol": 114.1}
{"bond": "C-H", "radicals_formed": "[CH2]C(C)(c1ccc(CC(F)(F)F)[nH]1)c1nnnn1C#C[Si](C)(C)C + hydrogen atom, [H]", "enthalpy_of_homolysis_kcal_per_mol": 103.1}
{"bond": "C-C", "radicals_formed": "C[C](C)c1ccc(CC(F)(F)F)[nH]1 + C[Si](C)(C)C#Cn1[c]nnn1", "enthalpy_of_homolysis_kcal_per_mol": 102.7}
{"bond": "C-H", "radicals_formed": "[CH2][Si](C)(C)C#Cn1nnnc1C(C)(C)c1ccc(CC(F)(F)F)[nH]1 + hydrogen atom, [H]", "enthalpy_of_homolysis_kcal_per_mol": 102.0}
{"bond": "C-C", "radicals_formed": "C[C](C)c1nnnn1C#C[Si](C)(C)C + FC(F)(F)Cc1cc[c][nH]1", "enthalpy_of_homolysis_kcal_per_mol": 100.6}
{"bond": "C-Si", "radicals_formed": "C[Si](C)C#Cn1nnnc1C(C)(C)c1ccc(CC(F)(F)F)[nH]1 + methyl radical, [CH3]", "enthalpy_of_homolysis_kcal_per_mol": 92.3}
{"bond": "N-H", "radicals_formed": "CC(C)(C1=CC=C(CC(F)(F)F)[N]1)c1nnnn1C#C[Si](C)(C)C + hydrogen atom, [H]", "enthalpy_of_homolysis_kcal_per_mol": 90.5}
{"bond": "C-H", "radicals_formed": "CC(C)(c1ccc([CH]C(F)(F)F)[nH]1)c1nnnn1C#C[Si](C)(C)C + hydrogen atom, [H]", "enthalpy_of_homolysis_kcal_per_mol": 87.6}
{"bond": "C-C", "radicals_formed": "[CH2]c1ccc(C(C)(C)c2nnnn2C#C[Si](C)(C)C)[nH]1 + F[C](F)F", "enthalpy_of_homolysis_kcal_per_mol": 85.9}
{"bond": "C-C", "radicals_formed": "methyl radical, [CH3] + C[C](c1ccc(CC(F)(F)F)[nH]1)c1nnnn1C#C[Si](C)(C)C", "enthalpy_of_homolysis_kcal_per_mol": 65.5}

CC(C)(c1ccoc1C(F)F)C(C=O)(CC(N)=O)OC(F)(F)F

{"bond": "C-F", "radicals_formed": "CC(C)(c1ccoc1C(F)F)C(C=O)(CC(N)=O)O[C](F)F + fluorine atom, [F]", "enthalpy_of_homolysis_kcal_per_mol": 126.9}
{"bond": "C-H", "radicals_formed": "CC(C)(c1c[c]oc1C(F)F)C(C=O)(CC(N)=O)OC(F)(F)F + hydrogen atom, [H]", "enthalpy_of_homolysis_kcal_per_mol": 120.2}
{"bond": "C-H", "radicals_formed": "CC(C)(c1[c]coc1C(F)F)C(C=O)(CC(N)=O)OC(F)(F)F + hydrogen atom, [H]", "enthalpy_of_homolysis_kcal_per_mol": 119.4}
{"bond": "N-H", "radicals_formed": "CC(C)(c1ccoc1C(F)F)C(C=O)(CC([NH])=O)OC(F)(F)F + hydrogen atom, [H]", "enthalpy_of_homolysis_kcal_per_mol": 115.6}
{"bond": "C-C", "radicals_formed": "CC(C)(c1[c]occ1)C(C=O)(CC(N)=O)OC(F)(F)F + F[CH]F", "enthalpy_of_homolysis_kcal_per_mol": 110.1}
{"bond": "C-F", "radicals_formed": "CC(C)(c1ccoc1[CH]F)C(C=O)(CC(N)=O)OC(F)(F)F + fluorine atom, [F]", "enthalpy_of_homolysis_kcal_per_mol": 107.0}
{"bond": "C-C", "radicals_formed": "C[C](C)C(C=O)(CC(N)=O)OC(F)(F)F + FC(F)c1[c]cco1", "enthalpy_of_homolysis_kcal_per_mol": 101.9}
{"bond": "C-N", "radicals_formed": "CC(C)(c1ccoc1C(F)F)C(C=O)(C[C]=O)OC(F)(F)F + amino radical, [NH2]", "enthalpy_of_homolysis_kcal_per_mol": 101.7}
{"bond": "C-H", "radicals_formed": "[CH2]C(C)(c1ccoc1C(F)F)C(C=O)(CC(N)=O)OC(F)(F)F + hydrogen atom, [H]", "enthalpy_of_homolysis_kcal_per_mol": 101.6}
{"bond": "C-O", "radicals_formed": "CC(C)(c1ccoc1C(F)F)C([O])(C=O)CC(N)=O + F[C](F)F", "enthalpy_of_homolysis_kcal_per_mol": 98.4}
{"bond": "C-H", "radicals_formed": "CC(C)(c1ccoc1[C](F)F)C(C=O)(CC(N)=O)OC(F)(F)F + hydrogen atom, [H]", "enthalpy_of_homolysis_kcal_per_mol": 95.7}
{"bond": "C-H", "radicals_formed": "CC(C)(c1ccoc1C(F)F)C([CH]C(N)=O)(C=O)OC(F)(F)F + hydrogen atom, [H]", "enthalpy_of_homolysis_kcal_per_mol": 95.7}
{"bond": "C-H", "radicals_formed": "CC(C)(c1ccoc1C(F)F)C([C]=O)(CC(N)=O)OC(F)(F)F + hydrogen atom, [H]", "enthalpy_of_homolysis_kcal_per_mol": 91.5}
{"bond": "C-C", "radicals_formed": "[CH2]C(C=O)(OC(F)(F)F)C(C)(C)c1ccoc1C(F)F + N[C]=O", "enthalpy_of_homolysis_kcal_per_mol": 84.2}
{"bond": "C-O", "radicals_formed": "CC(C)([C](C=O)CC(N)=O)c1ccoc1C(F)F + [O]C(F)(F)F", "enthalpy_of_homolysis_kcal_per_mol": 77.8}
{"bond": "C-C", "radicals_formed": "methyl radical, [CH3] + C[C](c1ccoc1C(F)F)C(C=O)(CC(N)=O)OC(F)(F)F", "enthalpy_of_homolysis_kcal_per_mol": 76.1}
{"bond": "C-C", "radicals_formed": "CC(C)([C](CC(N)=O)OC(F)(F)F)c1ccoc1C(F)F + formyl radical, [CH]=O", "enthalpy_of_homolysis_kcal_per_mol": 75.5}
{"bond": "C-C", "radicals_formed": "CC(C)([C](C=O)OC(F)(F)F)c1ccoc1C(F)F + [CH2]C(N)=O", "enthalpy_of_homolysis_kcal_per_mol": 75.0}

CC(C)(c1cncc(NN)c1C(=O)c1ccccc1)C(F)(F)C=O

{"bond": "C-H", "radicals_formed": "CC(C)(c1cncc(NN)c1C(=O)c1[c]cccc1)C(F)(F)C=O + hydrogen atom, [H]", "enthalpy_of_homolysis_kcal_per_mol": 113.4}
{"bond": "C-H", "radicals_formed": "CC(C)(c1cncc(NN)c1C(=O)c1c[c]ccc1)C(F)(F)C=O + hydrogen atom, [H]", "enthalpy_of_homolysis_kcal_per_mol": 113.1}
{"bond": "C-H", "radicals_formed": "CC(C)(c1cncc(NN)c1C(=O)c1cc[c]cc1)C(F)(F)C=O + hydrogen atom, [H]", "enthalpy_of_homolysis_kcal_per_mol": 112.8}
{"bond": "C-H", "radicals_formed": "CC(C)(c1cn[c]c(NN)c1C(=O)c1ccccc1)C(F)(F)C=O + hydrogen atom, [H]", "enthalpy_of_homolysis_kcal_per_mol": 105.0}
{"bond": "C-H", "radicals_formed": "CC(C)(c1[c]ncc(NN)c1C(=O)c1ccccc1)C(F)(F)C=O + hydrogen atom, [H]", "enthalpy_of_homolysis_kcal_per_mol": 104.2}
{"bond": "C-F", "radicals_formed": "CC(C)([C](F)C=O)c1cncc(NN)c1C(=O)c1ccccc1 + fluorine atom, [F]", "enthalpy_of_homolysis_kcal_per_mol": 103.3}
{"bond": "C-H", "radicals_formed": "[CH2]C(C)(c1cncc(NN)c1C(=O)c1ccccc1)C(F)(F)C=O + hydrogen atom, [H]", "enthalpy_of_homolysis_kcal_per_mol": 99.0}
{"bond": "C-C", "radicals_formed": "CC(C)(c1cncc(NN)c1[C]=O)C(F)(F)C=O + phenyl radical, [c]1ccccc1", "enthalpy_of_homolysis_kcal_per_mol": 95.0}
{"bond": "C-H", "radicals_formed": "CC(C)(c1cncc(NN)c1C(=O)c1ccccc1)C(F)(F)[C]=O + hydrogen atom, [H]", "enthalpy_of_homolysis_kcal_per_mol": 89.9}
{"bond": "C-C", "radicals_formed": "CC(C)(c1[c]c(NN)cnc1)C(F)(F)C=O + O=[C]c1ccccc1", "enthalpy_of_homolysis_kcal_per_mol": 89.5}
{"bond": "C-C", "radicals_formed": "C[C](C)C(F)(F)C=O + NNc1cnc[c]c1C(=O)c1ccccc1", "enthalpy_of_homolysis_kcal_per_mol": 87.8}
{"bond": "C-N", "radicals_formed": "CC(C)(c1cnc[c]c1C(=O)c1ccccc1)C(F)(F)C=O + [NH]N", "enthalpy_of_homolysis_kcal_per_mol": 83.1}
{"bond": "N-H", "radicals_formed": "CC(C)(c1cncc(N[NH])c1C(=O)c1ccccc1)C(F)(F)C=O + hydrogen atom, [H]", "enthalpy_of_homolysis_kcal_per_mol": 80.4}
{"bond": "C-C", "radicals_formed": "CC(C)([C](F)F)c1cncc(NN)c1C(=O)c1ccccc1 + formyl radical, [CH]=O", "enthalpy_of_homolysis_kcal_per_mol": 76.6}
{"bond": "N-H", "radicals_formed": "CC(C)(c1cncc([N]N)c1C(=O)c1ccccc1)C(F)(F)C=O + hydrogen atom, [H]", "enthalpy_of_homolysis_kcal_per_mol": 74.6}
{"bond": "C-C", "radicals_formed": "methyl radical, [CH3] + C[C](c1cncc(NN)c1C(=O)c1ccccc1)C(F)(F)C=O", "enthalpy_of_homolysis_kcal_per_mol": 74.4}
{"bond": "C-C", "radicals_formed": "C[C](C)c1cncc(NN)c1C(=O)c1ccccc1 + O=C[C](F)F", "enthalpy_of_homolysis_kcal_per_mol": 66.0}
{"bond": "N-N", "radicals_formed": "CC(C)(c1cncc([NH])c1C(=O)c1ccccc1)C(F)(F)C=O + amino radical, [NH2]", "enthalpy_of_homolysis_kcal_per_mol": 53.5}

CC(C)(c1nc(C=O)cc(Cl)c1Cl)C(C(=O)CCl)S(C)(=O)=O

{"bond": "C-H", "radicals_formed": "CC(C)(c1nc(C=O)[c]c(Cl)c1Cl)C(C(=O)CCl)S(C)(=O)=O + hydrogen atom, [H]", "enthalpy_of_homolysis_kcal_per_mol": 117.1}
{"bond": "C-H", "radicals_formed": "[CH2]S(=O)(=O)C(C(=O)CCl)C(C)(C)c1nc(C=O)cc(Cl)c1Cl + hydrogen atom, [H]", "enthalpy_of_homolysis_kcal_per_mol": 103.5}
{"bond": "C-H", "radicals_formed": "[CH2]C(C)(c1nc(C=O)cc(Cl)c1Cl)C(C(=O)CCl)S(C)(=O)=O + hydrogen atom, [H]", "enthalpy_of_homolysis_kcal_per_mol": 99.6}
{"bond": "C-Cl", "radicals_formed": "CC(C)(c1nc(C=O)c[c]c1Cl)C(C(=O)CCl)S(C)(=O)=O + chlorine atom, [Cl]", "enthalpy_of_homolysis_kcal_per_mol": 95.0}
{"bond": "C-H", "radicals_formed": "CC(C)([C](C(=O)CCl)S(C)(=O)=O)c1nc(C=O)cc(Cl)c1Cl + hydrogen atom, [H]", "enthalpy_of_homolysis_kcal_per_mol": 94.5}
{"bond": "C-C", "radicals_formed": "CC(C)(c1n[c]cc(Cl)c1Cl)C(C(=O)CCl)S(C)(=O)=O + formyl radical, [CH]=O", "enthalpy_of_homolysis_kcal_per_mol": 94.1}
{"bond": "C-H", "radicals_formed": "CC(C)(c1nc([C]=O)cc(Cl)c1Cl)C(C(=O)CCl)S(C)(=O)=O + hydrogen atom, [H]", "enthalpy_of_homolysis_kcal_per_mol": 92.8}
{"bond": "C-Cl", "radicals_formed": "CC(C)(c1[c]c(Cl)cc(C=O)n1)C(C(=O)CCl)S(C)(=O)=O + chlorine atom, [Cl]", "enthalpy_of_homolysis_kcal_per_mol": 90.4}
{"bond": "C-H", "radicals_formed": "CC(C)(c1nc(C=O)cc(Cl)c1Cl)C(C(=O)[CH]Cl)S(C)(=O)=O + hydrogen atom, [H]", "enthalpy_of_homolysis_kcal_per_mol": 90.3}
{"bond": "C-C", "radicals_formed": "C[C](C)C(C(=O)CCl)S(C)(=O)=O + O=Cc1cc(Cl)c(Cl)[c]n1", "enthalpy_of_homolysis_kcal_per_mol": 88.5}
{"bond": "C-C", "radicals_formed": "CC(C)(c1nc(C=O)cc(Cl)c1Cl)C([C]=O)S(C)(=O)=O + [CH2]Cl", "enthalpy_of_homolysis_kcal_per_mol": 80.4}
{"bond": "C-C", "radicals_formed": "CC(C)([CH]S(C)(=O)=O)c1nc(C=O)cc(Cl)c1Cl + O=[C]CCl", "enthalpy_of_homolysis_kcal_per_mol": 76.2}
{"bond": "C-C", "radicals_formed": "methyl radical, [CH3] + C[C](c1nc(C=O)cc(Cl)c1Cl)C(C(=O)CCl)S(C)(=O)=O", "enthalpy_of_homolysis_kcal_per_mol": 76.1}
{"bond": "C-Cl", "radicals_formed": "[CH2]C(=O)C(C(C)(C)c1nc(C=O)cc(Cl)c1Cl)S(C)(=O)=O + chlorine atom, [Cl]", "enthalpy_of_homolysis_kcal_per_mol": 75.3}
{"bond": "C-C", "radicals_formed": "C[C](C)c1nc(C=O)cc(Cl)c1Cl + CS(=O)(=O)[CH]C(=O)CCl", "enthalpy_of_homolysis_kcal_per_mol": 71.0}
{"bond": "C-S", "radicals_formed": "CC(C)(c1nc(C=O)cc(Cl)c1Cl)C(C(=O)CCl)[S](=O)=O + methyl radical, [CH3]", "enthalpy_of_homolysis_kcal_per_mol": 70.0}
{"bond": "C-S", "radicals_formed": "CC(C)([CH]C(=O)CCl)c1nc(C=O)cc(Cl)c1Cl + C[S](=O)=O", "enthalpy_of_homolysis_kcal_per_mol": 56.9}

CC(C)(c1ncon1)C(Cl)[Si](C)(C)C

{"bond": "C-H", "radicals_formed": "CC(C)(c1n[c]on1)C(Cl)[Si](C)(C)C + hydrogen atom, [H]", "enthalpy_of_homolysis_kcal_per_mol": 118.7}
{"bond": "C-C", "radicals_formed": "C[C](C)C(Cl)[Si](C)(C)C + [c]1ncon1", "enthalpy_of_homolysis_kcal_per_mol": 106.8}
{"bond": "C-H", "radicals_formed": "[CH2]C(C)(c1ncon1)C(Cl)[Si](C)(C)C + hydrogen atom, [H]", "enthalpy_of_homolysis_kcal_per_mol": 102.5}
{"bond": "C-H", "radicals_formed": "[CH2][Si](C)(C)C(Cl)C(C)(C)c1ncon1 + hydrogen atom, [H]", "enthalpy_of_homolysis_kcal_per_mol": 100.9}
{"bond": "C-H", "radicals_formed": "CC(C)([C](Cl)[Si](C)(C)C)c1ncon1 + hydrogen atom, [H]", "enthalpy_of_homolysis_kcal_per_mol": 92.9}
{"bond": "C-Si", "radicals_formed": "C[Si](C)C(Cl)C(C)(C)c1ncon1 + methyl radical, [CH3]", "enthalpy_of_homolysis_kcal_per_mol": 92.2}
{"bond": "C-Si", "radicals_formed": "CC(C)([CH]Cl)c1ncon1 + C[Si](C)C", "enthalpy_of_homolysis_kcal_per_mol": 87.6}
{"bond": "C-Cl", "radicals_formed": "CC(C)([CH][Si](C)(C)C)c1ncon1 + chlorine atom, [Cl]", "enthalpy_of_homolysis_kcal_per_mol": 81.7}
{"bond": "C-C", "radicals_formed": "methyl radical, [CH3] + C[C](c1ncon1)C(Cl)[Si](C)(C)C", "enthalpy_of_homolysis_kcal_per_mol": 75.2}
{"bond": "C-C", "radicals_formed": "C[C](C)c1ncon1 + C[Si](C)(C)[CH]Cl", "enthalpy_of_homolysis_kcal_per_mol": 70.4}

CC(C)(c1nnno1)C(COc1cccnc1)C(F)F

{"bond": "C-F", "radicals_formed": "CC(C)(c1nnno1)C([CH]F)COc1cccnc1 + fluorine atom, [F]", "enthalpy_of_homolysis_kcal_per_mol": 118.7}
{"bond": "C-H", "radicals_formed": "CC(C)(c1nnno1)C(COc1c[c]cnc1)C(F)F + hydrogen atom, [H]", "enthalpy_of_homolysis_kcal_per_mol": 113.0}
{"bond": "C-H", "radicals_formed": "CC(C)(c1nnno1)C(COc1[c]ccnc1)C(F)F + hydrogen atom, [H]", "enthalpy_of_homolysis_kcal_per_mol": 111.9}
{"bond": "C-H", "radicals_formed": "CC(C)(c1nnno1)C(COc1cc[c]nc1)C(F)F + hydrogen atom, [H]", "enthalpy_of_homolysis_kcal_per_mol": 108.7}
{"bond": "C-H", "radicals_formed": "CC(C)(c1nnno1)C(COc1[c]nccc1)C(F)F + hydrogen atom, [H]", "enthalpy_of_homolysis_kcal_per_mol": 105.5}
{"bond": "C-H", "radicals_formed": "[CH2]C(C)(c1nnno1)C(COc1cccnc1)C(F)F + hydrogen atom, [H]", "enthalpy_of_homolysis_kcal_per_mol": 103.0}
{"bond": "C-H", "radicals_formed": "CC(C)(c1nnno1)C(COc1cccnc1)[C](F)F + hydrogen atom, [H]", "enthalpy_of_homolysis_kcal_per_mol": 101.8}
{"bond": "C-O", "radicals_formed": "CC(C)(c1nnno1)C(C[O])C(F)F + [c]1cccnc1", "enthalpy_of_homolysis_kcal_per_mol": 101.7}
{"bond": "C-H", "radicals_formed": "CC(C)([C](COc1cccnc1)C(F)F)c1nnno1 + hydrogen atom, [H]", "enthalpy_of_homolysis_kcal_per_mol": 99.4}
{"bond": "C-H", "radicals_formed": "CC(C)(c1nnno1)C([CH]Oc1cccnc1)C(F)F + hydrogen atom, [H]", "enthalpy_of_homolysis_kcal_per_mol": 96.1}
{"bond": "C-C", "radicals_formed": "CC(C)([CH]COc1cccnc1)c1nnno1 + F[CH]F", "enthalpy_of_homolysis_kcal_per_mol": 91.5}
{"bond": "C-C", "radicals_formed": "CC(C)([CH]C(F)F)c1nnno1 + [CH2]Oc1cccnc1", "enthalpy_of_homolysis_kcal_per_mol": 87.4}
{"bond": "C-C", "radicals_formed": "methyl radical, [CH3] + C[C](c1nnno1)C(COc1cccnc1)C(F)F", "enthalpy_of_homolysis_kcal_per_mol": 75.4}
{"bond": "C-C", "radicals_formed": "C[C](C)c1nnno1 + FC(F)[CH]COc1cccnc1", "enthalpy_of_homolysis_kcal_per_mol": 74.6}
{"bond": "C-O", "radicals_formed": "[CH2]C(C(F)F)C(C)(C)c1nnno1 + [O]c1cccnc1", "enthalpy_of_homolysis_kcal_per_mol": 67.1}